Enthalpies of homolysis (computed, gas phase, 298.15 K, ±2 kJ/mol):

CCCC(Br)C[N+](=O)[O-]:

| bond | radicals formed | enthalpy of homolysis (kJ/mol) |
| --- | --- | --- |
| C-H | [CH2]CCC(Br)C[N+](=O)[O-] + [H] (hydrogen atom) | 424 |
| C-H | C[CH]CC(Br)C[N+](=O)[O-] + [H] (hydrogen atom) | 416 |
| C-H | CCC[C](Br)C[N+](=O)[O-] + [H] (hydrogen atom) | 406 |
| C-H | CCCC(Br)[CH][N+](=O)[O-] + [H] (hydrogen atom) | 404 |
| C-H | CC[CH]C(Br)C[N+](=O)[O-] + [H] (hydrogen atom) | 403 |
| C-C | [CH3] (methyl radical) + [CH2]CC(Br)C[N+](=O)[O-] | 378 |
| C-C | [CH2]CC + O=[N+]([O-])C[CH]Br | 377 |
| C-C | CCC[CH]Br + [CH2][N+](=O)[O-] | 370 |
| C-C | [CH2]C (ethyl radical) + [CH2]C(Br)C[N+](=O)[O-] | 368 |
| C-Br | CCC[CH]C[N+](=O)[O-] + [Br] (bromine atom) | 291 |
| C-N | [CH2]C(Br)CCC + O=[N+][O-] | 243 |

O=C(O)c1ccccn1 (2-carboxypyridine):

| bond | radicals formed | enthalpy of homolysis (kJ/mol) |
| --- | --- | --- |
| C-H | O=C(O)c1[c]cccn1 + [H] (hydrogen atom) | 485 |
| C-H | O=C(O)c1cc[c]cn1 + [H] (hydrogen atom) | 478 |
| C-O | O=[C]c1ccccn1 + [OH] (hydroxyl radical) | 473 |
| O-H | [O]C(=O)c1ccccn1 + [H] (hydrogen atom) | 472 |
| C-H | O=C(O)c1c[c]ccn1 + [H] (hydrogen atom) | 472 |
| C-H | O=C(O)c1ccc[c]n1 + [H] (hydrogen atom) | 457 |
| C-C | O=[C]O + [c]1ccccn1 | 430 |

CC(C)(C)c1ccccc1C(=O)Cl:

| bond | radicals formed | enthalpy of homolysis (kJ/mol) |
| --- | --- | --- |
| C-H | CC(C)(C)c1cc[c]cc1C(=O)Cl + [H] (hydrogen atom) | 475 |
| C-H | CC(C)(C)c1ccc[c]c1C(=O)Cl + [H] (hydrogen atom) | 473 |
| C-H | CC(C)(C)c1c[c]ccc1C(=O)Cl + [H] (hydrogen atom) | 471 |
| C-H | CC(C)(C)c1[c]cccc1C(=O)Cl + [H] (hydrogen atom) | 462 |
| C-H | [CH2]C(C)(C)c1ccccc1C(=O)Cl + [H] (hydrogen atom) | 418 |
| C-C | C[C](C)C (tert-butyl radical) + O=C(Cl)c1[c]cccc1 | 391 |
| C-C | CC(C)(C)c1[c]cccc1 + O=[C]Cl | 385 |
| C-Cl | CC(C)(C)c1ccccc1[C]=O + [Cl] (chlorine atom) | 332 |
| C-C | [CH3] (methyl radical) + C[C](C)c1ccccc1C(=O)Cl | 306 |

C=CC=C(C(=O)CO)c1ccc([N+](=O)[O-])cc1:

| bond | radicals formed | enthalpy of homolysis (kJ/mol) |
| --- | --- | --- |
| C-C | [CH]=C (vinyl radical) + [CH]=C(C(=O)CO)c1ccc([N+](=O)[O-])cc1 | 490 |
| C-H | C=CC=C(C(=O)CO)c1c[c]c([N+](=O)[O-])cc1 + [H] (hydrogen atom) | 484 |
| C-C | C=CC=[C]C(=O)CO + O=[N+]([O-])c1cc[c]cc1 | 483 |
| C-H | C=CC=C(C(=O)CO)c1[c]cc([N+](=O)[O-])cc1 + [H] (hydrogen atom) | 475 |
| C-H | [CH]=CC=C(C(=O)CO)c1ccc([N+](=O)[O-])cc1 + [H] (hydrogen atom) | 469 |
| O-H | C=CC=C(C(=O)C[O])c1ccc([N+](=O)[O-])cc1 + [H] (hydrogen atom) | 457 |
| C-H | C=C[C]=C(C(=O)CO)c1ccc([N+](=O)[O-])cc1 + [H] (hydrogen atom) | 423 |
| C-H | C=[C]C=C(C(=O)CO)c1ccc([N+](=O)[O-])cc1 + [H] (hydrogen atom) | 402 |
| C-O | [CH2]C(=O)C(=CC=C)c1ccc([N+](=O)[O-])cc1 + [OH] (hydroxyl radical) | 375 |
| C-C | C=CC=[C]c1ccc([N+](=O)[O-])cc1 + O=[C]CO | 373 |
| C-C | C=CC=C([C]=O)c1ccc([N+](=O)[O-])cc1 + [CH2]O | 340 |
| C-H | C=CC=C(C(=O)[CH]O)c1ccc([N+](=O)[O-])cc1 + [H] (hydrogen atom) | 331 |
| C-N | C=CC=C(C(=O)CO)c1cc[c]cc1 + O=[N+][O-] | 305 |

CC(=O)OC(CCl)CC1CC1:

| bond | radicals formed | enthalpy of homolysis (kJ/mol) |
| --- | --- | --- |
| C-H | CC(=O)OC(CCl)CC1[CH]C1 + [H] (hydrogen atom) | 457 |
| C-H | CC(=O)OC(CCl)C[C]1CC1 + [H] (hydrogen atom) | 445 |
| C-C | [CH2]C(CCl)OC(C)=O + [CH]1CC1 | 421 |
| C-O | C[C]=O (acetyl radical) + [O]C(CCl)CC1CC1 | 420 |
| C-H | [CH2]C(=O)OC(CCl)CC1CC1 + [H] (hydrogen atom) | 414 |
| C-H | CC(=O)OC([CH]Cl)CC1CC1 + [H] (hydrogen atom) | 412 |
| C-H | CC(=O)OC([CH]C1CC1)CCl + [H] (hydrogen atom) | 412 |
| C-H | CC(=O)O[C](CCl)CC1CC1 + [H] (hydrogen atom) | 407 |
| C-C | [CH3] (methyl radical) + O=[C]OC(CCl)CC1CC1 | 396 |
| C-O | CC([O])=O + ClC[CH]CC1CC1 | 370 |
| C-C | CC(=O)O[CH]CC1CC1 + [CH2]Cl | 369 |
| C-C | CC(=O)O[CH]CCl + [CH2]C1CC1 | 359 |
| C-Cl | [CH2]C(CC1CC1)OC(C)=O + [Cl] (chlorine atom) | 357 |

CN(C)C12CCC(S(=O)(=O)c3nnco3)CCCC1COCO2:

| bond | radicals formed | enthalpy of homolysis (kJ/mol) |
| --- | --- | --- |
| C-H | CN(C)C12CCC(S(=O)(=O)c3nn[c]o3)CCCC1COCO2 + [H] (hydrogen atom) | 510 |
| C-H | CN(C)C12CCC(S(=O)(=O)c3nnco3)CCCC1[CH]OCO2 + [H] (hydrogen atom) | 406 |
| C-H | CN(C)C12CCC(S(=O)(=O)c3nnco3)CCCC1CO[CH]O2 + [H] (hydrogen atom) | 402 |
| C-H | CN(C)C12[CH]CC(S(=O)(=O)c3nnco3)CCCC1COCO2 + [H] (hydrogen atom) | 402 |
| C-H | CN(C)C12CCC(S(=O)(=O)c3nnco3)C[CH]CC1COCO2 + [H] (hydrogen atom) | 401 |
| C-H | CN(C)C12CCC(S(=O)(=O)c3nnco3)[CH]CCC1COCO2 + [H] (hydrogen atom) | 400 |
| C-H | CN(C)C12CCC(S(=O)(=O)c3nnco3)CC[CH]C1COCO2 + [H] (hydrogen atom) | 393 |
| C-H | CN(C)C12C[CH]C(S(=O)(=O)c3nnco3)CCCC1COCO2 + [H] (hydrogen atom) | 388 |
| C-H | CN(C)C12CCC(S(=O)(=O)c3nnco3)CCC[C]1COCO2 + [H] (hydrogen atom) | 386 |
| C-H | [CH2]N(C)C12CCC(S(=O)(=O)c3nnco3)CCCC1COCO2 + [H] (hydrogen atom) | 383 |
| C-H | CN(C)C12CC[C](S(=O)(=O)c3nnco3)CCCC1COCO2 + [H] (hydrogen atom) | 382 |
| C-S | CN(C)C12CCC([S](=O)=O)CCCC1COCO2 + [c]1nnco1 | 336 |
| C-N | [CH3] (methyl radical) + C[N]C12CCC(S(=O)(=O)c3nnco3)CCCC1COCO2 | 321 |
| C-S | CN(C)C12CC[CH]CCCC1COCO2 + O=[S](=O)c1nnco1 | 315 |
| C-N | C[N]C + O=S(=O)(c1nnco1)C1CCCC2COCO[C]2CC1 | 312 |

CCOc1cc(C(N)=O)c(S(C)(=O)=O)cc1F:

| bond | radicals formed | enthalpy of homolysis (kJ/mol) |
| --- | --- | --- |
| C-F | CCOc1[c]cc(S(C)(=O)=O)c(C(N)=O)c1 + [F] (fluorine atom) | 515 |
| C-H | CCOc1cc(C(N)=O)c(S(C)(=O)=O)[c]c1F + [H] (hydrogen atom) | 490 |
| C-H | CCOc1[c]c(C(N)=O)c(S(C)(=O)=O)cc1F + [H] (hydrogen atom) | 480 |
| N-H | CCOc1cc(C([NH])=O)c(S(C)(=O)=O)cc1F + [H] (hydrogen atom) | 473 |
| C-H | [CH2]S(=O)(=O)c1cc(F)c(OCC)cc1C(N)=O + [H] (hydrogen atom) | 437 |
| C-O | CC[O] + CS(=O)(=O)c1cc(F)[c]cc1C(N)=O | 434 |
| C-H | [CH2]COc1cc(C(N)=O)c(S(C)(=O)=O)cc1F + [H] (hydrogen atom) | 432 |
| C-C | CCOc1c[c]c(S(C)(=O)=O)cc1F + N[C]=O | 425 |
| C-N | CCOc1cc([C]=O)c(S(C)(=O)=O)cc1F + [NH2] (amino radical) | 424 |
| C-H | C[CH]Oc1cc(C(N)=O)c(S(C)(=O)=O)cc1F + [H] (hydrogen atom) | 407 |
| C-C | [CH3] (methyl radical) + [CH2]Oc1cc(C(N)=O)c(S(C)(=O)=O)cc1F | 379 |
| C-S | CCOc1cc(C(N)=O)[c]cc1F + C[S](=O)=O | 337 |
| C-S | CCOc1cc(C(N)=O)c([S](=O)=O)cc1F + [CH3] (methyl radical) | 308 |
| C-O | [CH2]C (ethyl radical) + CS(=O)(=O)c1cc(F)c([O])cc1C(N)=O | 294 |